Conformers (computed, gas phase, atoms numbered as in the SMILES, hydrogens last, from a machine-learned potential, ±0.4 kJ/mol):

C#C[C@H](N)C(=O)NCc1ccc([N+](=O)[O-])cc1

conformer: shape, ΔE (kJ/mol)
1: C2-C3-N4-H20 158°; C2-C3-C5-O6 -80°; C3-C5-N7-C8 -174°; C5-N7-C8-C9 92°; N7-C8-C9-C10 119°, 0.0
2: C2-C3-N4-H20 80°; C2-C3-C5-O6 -42°; C3-C5-N7-C8 178°; C5-N7-C8-C9 93°; N7-C8-C9-C10 -63°; hydrogen bond N7-H···N4 2.13 Å, 0.5
3: C2-C3-N4-H20 -39°; C2-C3-C5-O6 -42°; C3-C5-N7-C8 174°; C5-N7-C8-C9 -88°; N7-C8-C9-C10 -103°, 0.7
4: C2-C3-N4-H20 155°; C2-C3-C5-O6 -81°; C3-C5-N7-C8 -179°; C5-N7-C8-C9 -90°; N7-C8-C9-C10 -106°, 1.1
5: C2-C3-N4-H20 -51°; C2-C3-C5-O6 156°; C3-C5-N7-C8 -178°; C5-N7-C8-C9 -94°; N7-C8-C9-C10 63°, 1.1

C#CC[C@H](N)C(=O)NCC

1: C2-C3-C4-N5 -59°; C3-C4-N5-H15 -48°; C3-C4-C6-O7 -36°; C4-C6-N8-C9 175°; C6-N8-C9-C10 -82°, 0.0
2: C2-C3-C4-N5 54°; C3-C4-N5-H15 -40°; C3-C4-C6-O7 -40°; C4-C6-N8-C9 -179°; C6-N8-C9-C10 82°, 0.0
3: C2-C3-C4-N5 53°; C3-C4-N5-H15 -40°; C3-C4-C6-O7 -42°; C4-C6-N8-C9 175°; C6-N8-C9-C10 -83°, 0.3

C#CC[C@H](N)C(=O)NCC(C)=O

1: C2-C3-C4-N5 54°; C3-C4-N5-H17 77°; C3-C4-C6-O7 -42°; C4-C6-N8-C9 179°; C6-N8-C9-C10 177°, 0.0
2: C2-C3-C4-N5 -61°; C3-C4-N5-H17 48°; C3-C4-C6-O7 -81°; C4-C6-N8-C9 168°; C6-N8-C9-C10 -80°; hydrogen bond N8-H···N5 2.15 Å, 2.1
3: C2-C3-C4-N5 -59°; C3-C4-N5-H17 69°; C3-C4-C6-O7 -37°; C4-C6-N8-C9 166°; C6-N8-C9-C10 -74°, 3.6
4: C2-C3-C4-N5 54°; C3-C4-N5-H17 -38°; C3-C4-C6-O7 -43°; C4-C6-N8-C9 -180°; C6-N8-C9-C10 -93°; hydrogen bond N8-H···N5 2.13 Å, 4.5
5: C2-C3-C4-N5 -174°; C3-C4-N5-H17 165°; C3-C4-C6-O7 87°; C4-C6-N8-C9 169°; C6-N8-C9-C10 -161°, 5.5

C#CC[C@H](N)C(=O)NCCC#N

1: C2-C3-C4-N5 57°; C3-C4-N5-H17 82°; C3-C4-C6-O7 -46°; C4-C6-N8-C9 -172°; C6-N8-C9-C10 70°, 0.0
2: C2-C3-C4-N5 -60°; C3-C4-N5-H17 -47°; C3-C4-C6-O7 -33°; C4-C6-N8-C9 -177°; C6-N8-C9-C10 71°, 3.2
3: C2-C3-C4-N5 -59°; C3-C4-N5-H17 -45°; C3-C4-C6-O7 -35°; C4-C6-N8-C9 175°; C6-N8-C9-C10 -73°, 5.1
4: C2-C3-C4-N5 -59°; C3-C4-N5-H17 71°; C3-C4-C6-O7 -34°; C4-C6-N8-C9 175°; C6-N8-C9-C10 76°, 9.2